# Enthalpies of homolysis of COc1ccc(-c2ccc(CN)cc2)cc1 (calculated, isolated molecules, 298.15 K, machine-learned potential, ±0.6 kcal/mol)

bond	radicals formed	enthalpy of homolysis (kcal/mol)
C-O	[CH3] (methyl radical) + NCc1ccc(-c2ccc([O])cc2)cc1	62.6
C-O	C[O] (methoxy radical) + NCc1ccc(-c2cc[c]cc2)cc1	101.9
C-C	COc1cc[c]cc1 + NCc1cc[c]cc1	119.1
C-C	COc1ccc(-c2cc[c]cc2)cc1 + [CH2]N	95.4
C-N	[CH2]c1ccc(-c2ccc(OC)cc2)cc1 + [NH2] (amino radical)	72.3
C-H	[CH2]Oc1ccc(-c2ccc(CN)cc2)cc1 + [H] (hydrogen atom)	97.6
C-H	COc1[c]cc(-c2ccc(CN)cc2)cc1 + [H] (hydrogen atom)	112.5
C-H	COc1c[c]c(-c2ccc(CN)cc2)cc1 + [H] (hydrogen atom)	112.2
C-H	COc1ccc(-c2[c]cc(CN)cc2)cc1 + [H] (hydrogen atom)	112.2
C-H	COc1ccc(-c2c[c]c(CN)cc2)cc1 + [H] (hydrogen atom)	112.3
C-H	COc1ccc(-c2ccc([CH]N)cc2)cc1 + [H] (hydrogen atom)	79.6
N-H	COc1ccc(-c2ccc(C[NH])cc2)cc1 + [H] (hydrogen atom)	100.1